Calculated bond strengths of CN(C)c1cccc(C=CCC2CC2)c1 (gas phase, 298.15 K, machine-learned potential, ±3 kJ/mol):

bond: radicals formed; bond dissociation enthalpy (kJ/mol)
C-N: [CH3] + C[N]c1cccc(C=CCC2CC2)c1; 290.9
C-H: CN(C)c1cccc(C=C[CH]C2CC2)c1 + [H]; 332.5
C-C: [CH2]C=Cc1cccc(N(C)C)c1 + [CH]1CC1; 333.3
C-H: [CH2]N(C)c1cccc(C=CCC2CC2)c1 + [H]; 376.4
C-N: C[N]C + [c]1cccc(C=CCC2CC2)c1; 394.1
C-C: [CH]=Cc1cccc(N(C)C)c1 + [CH2]C1CC1; 409.9
C-H: CN(C)c1cccc([C]=CCC2CC2)c1 + [H]; 435.6
C-H: CN(C)c1cccc(C=CC[C]2CC2)c1 + [H]; 446.5
C-H: CN(C)c1cccc(C=[C]CC2CC2)c1 + [H]; 452.5
C-H: CN(C)c1cccc(C=CCC2[CH]C2)c1 + [H]; 455.2
C-H: CN(C)c1[c]c(C=CCC2CC2)ccc1 + [H]; 462.9
C-H: CN(C)c1[c]ccc(C=CCC2CC2)c1 + [H]; 466.0
C-H: CN(C)c1c[c]cc(C=CCC2CC2)c1 + [H]; 468.7
C-H: CN(C)c1cc[c]c(C=CCC2CC2)c1 + [H]; 473.4
C-C: CN(C)c1c[c]ccc1 + [CH]=CCC1CC1; 486.5